A relaxed molecule: calculated positions (Å); atoms in the order of the SMILES, hydrogens last

C=C(C)CNC(=O)C[S@@](C)=O:

Bonds of each atom but hydrogen, with their lengths:
C1: C2 1.335, H12 1.081, H13 1.081
C2: C1 1.335, C3 1.499, C4 1.503
C3: C2 1.499, H14 1.088, H15 1.091, H16 1.092
C4: C2 1.503, N5 1.455, H17 1.090, H18 1.090
N5: C4 1.455, C6 1.350, H19 1.011
C6: N5 1.350, O7 1.221, C8 1.517
O7: C6 1.221
C8: C6 1.517, S9 1.814, H20 1.088, H21 1.089
S9: C8 1.814, C10 1.794, O11 1.490
C10: S9 1.794, H22 1.086, H23 1.089, H24 1.088
O11: S9 1.490

atom	x (Å)	y (Å)	z (Å)
C1	0.065	-0.255	-3.425
C2	0.293	0.097	-2.158
C3	-0.164	1.403	-1.582
C4	1.046	-0.822	-1.237
N5	0.278	-1.121	-0.038
C6	0.816	-1.033	1.197
O7	1.985	-0.769	1.429
C8	-0.167	-1.290	2.324
S9	-1.549	-0.116	2.367
C10	-0.570	1.387	2.378
O11	-2.217	-0.193	1.037
H12	-0.448	0.409	-4.106
H13	0.390	-1.212	-3.809
H14	-0.590	2.041	-2.353
H15	-0.920	1.241	-0.812
H16	0.672	1.930	-1.117
H17	1.973	-0.357	-0.901
H18	1.304	-1.744	-1.757
H19	-0.731	-1.149	-0.096
H20	0.357	-1.226	3.275
H21	-0.643	-2.265	2.229
H22	-1.275	2.212	2.349
H23	0.014	1.421	3.297
H24	0.082	1.413	1.508